Geometry of C=C[C@H](O/C=C\S)C(F)F, C6H8F2OS (calculated, isolated molecules, Å, at the energy minimum)

Rotational constants (GHz): 1.712, 0.628, 0.499

18
C=C[C@H](O/C=C\S)C(F)F C6H8F2OS
F 2.25 -1.71 1.27
H 0.75 0.14 -2.14
S -2.99 0.24 -1.91
C 1.11 -1.54 0.55
O -0.35 0.10 -0.37
H -0.31 1.86 3.01
C -1.34 0.23 -2.49
C 0.75 0.65 1.67
H 1.60 0.52 2.33
C -0.30 1.38 2.05
C -0.25 0.16 -1.73
H -1.23 0.29 -3.56
H 0.29 -2.04 1.06
C 0.85 -0.05 0.35
H -2.69 0.05 -0.62
F 1.31 -2.13 -0.65
H -1.15 1.52 1.39
H 1.70 0.34 -0.22